## Calculated isomers (gas phase, 298.15 K)

### C10H13NO3S (±0.03 eV)

isomer	enthalpy above the lowest of these (eV)
CS(=O)(=O)CO/C=C\c1ccc(N)cc1	1.375
CO[C@H]1Cc2c(cccc2S(C)(=O)=O)N1	0.804
CS(=O)(=O)[C@H](CC=O)Cc1ccncc1	0.841
CCNC(=O)c1cccc(S(C)(=O)=O)c1	0.000
COc1ccc(/C=N/CS(C)(=O)=O)cc1	1.352

### C11H13F3O3S (±0.03 eV)

isomer	enthalpy above the lowest of these (eV)
C[S@](=O)COCOCc1ccc(C(F)(F)F)cc1	1.026
C[S@](=O)[C@@H](O)[C@H](O)Cc1ccc(C(F)(F)F)cc1	0.000

### C14H17ClN2O2S2 (±0.013 eV)

isomer	enthalpy above the lowest of these (eV)
C#Cc1ncc(S(=O)(=O)N[C@H]2CCC[C@H](Cl)C2)cc1SC	0.000
C#Cc1ncc(S(=O)(=O)N[C@H]2CCC[C@@H](Cl)C2)cc1SC	0.040

### C11H20O (±0.01 eV)

isomer	enthalpy above the lowest of these (eV)
C[C@H]1CC[C@@H]2CCOCC[C@H]2C1	0.000
C[C@H]1CC[C@H]2CCOCC[C@H]2C1	0.099
C[C@H]1CC[C@H]2CCOCC[C@@H]2C1	0.241
C[C@H]1CC[C@@H]2CCOCC[C@@H]2C1	0.099